Bond lengths and angles, computed (isolated molecules, atoms numbered as in the SMILES, hydrogens last):

**O=CC[C@@H]1C[C@H](NNB(O)O)N1**

bond: length (Å)
O1=C2: 1.209
C2-C3: 1.507
C3-C4: 1.524
C4-C5: 1.541
C5-C6: 1.548
C6-N7: 1.445
N7-N8: 1.406
N8-B9: 1.418
B9-O10: 1.367
B9-O11: 1.368
C6-N12: 1.465
N12-C4: 1.483

angle: value (degrees)
O1-C2-C3: 123.0
C2-C3-C4: 110.2
C3-C4-C5: 118.9
C3-C4-N12: 114.4
C5-C4-N12: 88.7
C4-C5-C6: 85.9
C5-C6-N7: 120.5
C5-C6-N12: 89.1
N7-C6-N12: 111.7
C6-N7-N8: 111.6
N7-N8-B9: 119.3
N8-B9-O10: 120.5
N8-B9-O11: 118.5
O10-B9-O11: 121.1

**O=CC[C@@H]1CCSC[C@@H]1NS(=O)(=O)c1ccccn1**

bond: length (Å)
O1=C2: 1.208
C2-C3: 1.508
C3-C4: 1.524
C4-C5: 1.529
C5-C6: 1.521
C6-S7: 1.808
S7-C8: 1.805
C8-C9: 1.528
C9-N10: 1.466
N10-S11: 1.633
S11=O12: 1.428
S11=O13: 1.428
S11-C14: 1.778
C14:C15: 1.385
C15:C16: 1.391
C16:C17: 1.387
C17:C18: 1.393
C18:N19: 1.334
C9-C4: 1.536
N19:C14: 1.330

angle: value (degrees)
O1-C2-C3: 123.3
C2-C3-C4: 114.1
C3-C4-C5: 110.5
C3-C4-C9: 111.9
C5-C4-C9: 112.3
C4-C5-C6: 113.2
C5-C6-S7: 112.6
C6-S7-C8: 97.0
S7-C8-C9: 111.7
C8-C9-N10: 111.0
C8-C9-C4: 111.4
N10-C9-C4: 110.7
C9-N10-S11: 119.2
N10-S11-O12: 106.9

**O=CCC[C@@H](Nc1onnc1O)c1nsc(Br)n1**

bond: length (Å)
O1=C2: 1.208
C2-C3: 1.505
C3-C4: 1.521
C4-C5: 1.528
C5-N6: 1.450
N6-C7: 1.367
C7:O8: 1.329
O8:N9: 1.448
N9:N10: 1.266
N10:C11: 1.349
C11-O12: 1.352
C5-C13: 1.509
C13:N14: 1.312
N14:S15: 1.647
S15:C16: 1.710
C16-Br17: 1.859
C16:N18: 1.299
C11:C7: 1.364
N18:C13: 1.371

angle: value (degrees)
O1-C2-C3: 124.7
C2-C3-C4: 114.4
C3-C4-C5: 113.2
C4-C5-N6: 110.2
C4-C5-C13: 109.4
N6-C5-C13: 113.2
C5-N6-C7: 118.3
N6-C7-O8: 119.6
N6-C7-C11: 132.5
O8-C7-C11: 107.8
C7-O8-N9: 106.5
O8-N9-N10: 106.8
N9-N10-C11: 111.3
N10-C11-O12: 125.0